# Bond strengths (calculated, isolated molecules, 298.15 K, from a machine-learned potential, ±0.5 kcal/mol)

## CCc1cc(OC)ccn1

| bond | radicals formed | bond dissociation enthalpy (kcal/mol) |
| --- | --- | --- |
| C-O | CCc1cc([O])ccn1 + [CH3] | 71.5 |
| C-C | [CH3] + [CH2]c1cc(OC)ccn1 | 79.4 |
| C-H | C[CH]c1cc(OC)ccn1 + [H] | 88.0 |
| C-H | [CH2]Oc1ccnc(CC)c1 + [H] | 98.3 |
| C-C | [CH2]C + COc1c[c]ncc1 | 98.7 |
| C-H | [CH2]Cc1cc(OC)ccn1 + [H] | 101.8 |
| C-O | CCc1c[c]ccn1 + C[O] | 102.9 |
| C-H | CCc1cc(OC)c[c]n1 + [H] | 106.6 |
| C-H | CCc1[c]c(OC)ccn1 + [H] | 112.7 |
| C-H | CCc1cc(OC)[c]cn1 + [H] | 113.5 |

## CCc1cc(SC)ccn1

| bond | radicals formed | bond dissociation enthalpy (kcal/mol) |
| --- | --- | --- |
| C-S | CCc1cc([S])ccn1 + [CH3] | 71.0 |
| C-C | [CH3] + [CH2]c1cc(SC)ccn1 | 79.3 |
| C-S | CCc1c[c]ccn1 + C[S] | 86.7 |
| C-H | C[CH]c1cc(SC)ccn1 + [H] | 88.1 |
| C-H | [CH2]Sc1ccnc(CC)c1 + [H] | 94.7 |
| C-C | [CH2]C + CSc1c[c]ncc1 | 98.8 |
| C-H | [CH2]Cc1cc(SC)ccn1 + [H] | 101.9 |
| C-H | CCc1cc(SC)c[c]n1 + [H] | 106.6 |
| C-H | CCc1[c]c(SC)ccn1 + [H] | 112.2 |
| C-H | CCc1cc(SC)[c]cn1 + [H] | 113.1 |

## CCc1ccnc(C(=O)O)c1

| bond | radicals formed | bond dissociation enthalpy (kcal/mol) |
| --- | --- | --- |
| C-C | [CH3] + [CH2]c1ccnc(C(=O)O)c1 | 79.0 |
| C-H | C[CH]c1ccnc(C(=O)O)c1 + [H] | 88.0 |
| C-H | [CH2]Cc1ccnc(C(=O)O)c1 + [H] | 102.0 |
| C-C | CCc1c[c]ncc1 + O=[C]O | 103.2 |
| C-C | [CH2]C + O=C(O)c1c[c]ccn1 | 103.6 |
| C-H | CCc1c[c]nc(C(=O)O)c1 + [H] | 109.1 |
| O-H | CCc1ccnc(C([O])=O)c1 + [H] | 112.9 |
| C-O | CCc1ccnc([C]=O)c1 + [OH] | 113.1 |
| C-H | CCc1[c]cnc(C(=O)O)c1 + [H] | 114.0 |
| C-H | CCc1[c]c(C(=O)O)ncc1 + [H] | 115.6 |

## CCc1ccnc(C(=O)OC)c1

| bond | radicals formed | bond dissociation enthalpy (kcal/mol) |
| --- | --- | --- |
| C-C | [CH3] + [CH2]c1ccnc(C(=O)OC)c1 | 78.9 |
| C-O | CCc1ccnc(C([O])=O)c1 + [CH3] | 87.2 |
| C-H | C[CH]c1ccnc(C(=O)OC)c1 + [H] | 88.0 |
| C-H | [CH2]OC(=O)c1cc(CC)ccn1 + [H] | 99.0 |
| C-C | CCc1c[c]ncc1 + CO[C]=O | 100.3 |
| C-O | CCc1ccnc([C]=O)c1 + C[O] | 100.4 |
| C-H | [CH2]Cc1ccnc(C(=O)OC)c1 + [H] | 102.0 |
| C-C | [CH2]C + COC(=O)c1c[c]ccn1 | 102.9 |
| C-H | CCc1c[c]nc(C(=O)OC)c1 + [H] | 107.4 |
| C-H | CCc1[c]cnc(C(=O)OC)c1 + [H] | 113.4 |
| C-H | CCc1[c]c(C(=O)OC)ncc1 + [H] | 114.6 |

## CCc1ccnc(C=O)c1

| bond | radicals formed | bond dissociation enthalpy (kcal/mol) |
| --- | --- | --- |
| C-C | [CH3] + [CH2]c1ccnc(C=O)c1 | 79.0 |
| C-H | C[CH]c1ccnc(C=O)c1 + [H] | 88.1 |
| C-H | CCc1ccnc([C]=O)c1 + [H] | 93.4 |
| C-C | CCc1c[c]ncc1 + [CH]=O | 94.3 |
| C-H | [CH2]Cc1ccnc(C=O)c1 + [H] | 102.1 |
| C-C | [CH2]C + O=Cc1c[c]ccn1 | 102.9 |
| C-H | CCc1c[c]nc(C=O)c1 + [H] | 107.9 |
| C-H | CCc1[c]cnc(C=O)c1 + [H] | 113.5 |
| C-H | CCc1[c]c(C=O)ncc1 + [H] | 114.9 |

## CCc1ccnc(CN)c1

| bond | radicals formed | bond dissociation enthalpy (kcal/mol) |
| --- | --- | --- |
| C-N | [CH2]c1cc(CC)ccn1 + [NH2] | 75.1 |
| C-H | CCc1ccnc([CH]N)c1 + [H] | 77.0 |
| C-C | [CH3] + [CH2]c1ccnc(CN)c1 | 78.6 |
| C-H | C[CH]c1ccnc(CN)c1 + [H] | 87.9 |
| C-C | CCc1c[c]ncc1 + [CH2]N | 92.3 |
| N-H | CCc1ccnc(C[NH])c1 + [H] | 99.9 |
| C-H | [CH2]Cc1ccnc(CN)c1 + [H] | 101.9 |
| C-C | [CH2]C + NCc1c[c]ccn1 | 102.2 |
| C-H | CCc1c[c]nc(CN)c1 + [H] | 107.0 |
| C-H | CCc1[c]c(CN)ncc1 + [H] | 112.7 |
| C-H | CCc1[c]cnc(CN)c1 + [H] | 113.5 |

## CCc1ccnc(CO)c1

| bond | radicals formed | bond dissociation enthalpy (kcal/mol) |
| --- | --- | --- |
| C-C | [CH3] + [CH2]c1ccnc(CO)c1 | 78.9 |
| C-H | CCc1ccnc([CH]O)c1 + [H] | 79.8 |
| C-O | [CH2]c1cc(CC)ccn1 + [OH] | 85.0 |
| C-H | C[CH]c1ccnc(CO)c1 + [H] | 88.1 |
| C-C | CCc1c[c]ncc1 + [CH2]O | 97.9 |
| C-H | [CH2]Cc1ccnc(CO)c1 + [H] | 102.0 |
| C-C | [CH2]C + OCc1c[c]ccn1 | 102.8 |
| O-H | CCc1ccnc(C[O])c1 + [H] | 106.4 |
| C-H | CCc1c[c]nc(CO)c1 + [H] | 108.4 |
| C-H | CCc1[c]c(CO)ncc1 + [H] | 113.2 |
| C-H | CCc1[c]cnc(CO)c1 + [H] | 113.9 |